## Computed enthalpies of isomers (gas phase, 298.15 K)

### C6H12N2 (±0.4 kcal/mol)

isomer: enthalpy above the lowest of these (kcal/mol)
- CC(C)[C@H]1CCN=N1: 0.0
- N/C=C(\CN)C1CC1: 9.6

### C16H23BrN4OS2 (±0.3 kcal/mol)

- Nc1ccc(NC(=O)N[C@]23CCCNCS[C@@H]2CCSC3)cc1Br: 0.0
- Nc1ccc(NC(=O)N[C@]23CCCNCS[C@H]2CCSC3)cc1Br: 0.6

### C6H6N2O2 (±0.5 kcal/mol)

- C=Cc1cc(=O)[nH]c(=O)[nH]1: 2.7
- N#C[C@H]1C(=O)N[C@H]1[C@@H]1CO1: 63.5
- C#CC[C@H]1NC(=O)NC1=O: 29.8
- CC#CN(CC#N)C(=O)O: 57.2
- C[C@H]1C(=O)NC(=O)[C@@H]1C#N: 4.1
- O=C(O)Nc1ccncc1: 0.0
- NC(=O)c1cc[nH]c(=O)c1: 2.8
- N#C[C@H]1CC(=O)N(C=O)C1: 13.8
- N#CC[C@H]1CC(=O)NC1=O: 1.0
- N#CC[C@H]1NC(=O)[C@@H]1C=O: 39.5
- CC#C[C@H]1NC(=O)NC1=O: 30.6
- N#CN1C[C@H](C=O)CC1=O: 34.1

### C4H6ClNO (±0.17 kcal/mol)

- NC(=O)[C@H]1C[C@@H]1Cl: 0.0
- NC(=O)[C@H]1C[C@H]1Cl: 3.1